# Bond strengths, computed (isolated molecules, 298.15 K, from a machine-learned potential, ±0.5 kcal/mol)

## O=c1cc(F)oc2ccccc12

| bond | radicals formed | bond dissociation enthalpy (kcal/mol) |
| --- | --- | --- |
| C-F | O=c1c[c]oc2ccccc12 + [F] | 128.3 |
| C-H | O=c1[c]c(F)oc2ccccc12 + [H] | 119.1 |
| C-H | O=c1cc(F)oc2ccc[c]c12 + [H] | 115.7 |
| C-H | O=c1cc(F)oc2[c]cccc12 + [H] | 115.5 |
| C-H | O=c1cc(F)oc2cc[c]cc12 + [H] | 113.7 |
| C-H | O=c1cc(F)oc2c[c]ccc12 + [H] | 113.4 |

## CC(=O)NC=CC=Nc1ccc(Cl)cc1

| bond | radicals formed | bond dissociation enthalpy (kcal/mol) |
| --- | --- | --- |
| C-H | CC(=O)N[C]=CC=Nc1ccc(Cl)cc1 + [H] | 115.9 |
| C-H | CC(=O)NC=CC=Nc1c[c]c(Cl)cc1 + [H] | 115.7 |
| C-N | CC([NH])=O + [CH]=CC=Nc1ccc(Cl)cc1 | 115.3 |
| C-H | CC(=O)NC=[C]C=Nc1ccc(Cl)cc1 + [H] | 113.9 |
| C-C | [CH]=CNC(C)=O + [CH]=Nc1ccc(Cl)cc1 | 111.3 |
| C-H | CC(=O)NC=CC=Nc1[c]cc(Cl)cc1 + [H] | 111.2 |
| C-H | [CH2]C(=O)NC=CC=Nc1ccc(Cl)cc1 + [H] | 100.3 |
| C-H | CC(=O)NC=C[C]=Nc1ccc(Cl)cc1 + [H] | 100.3 |
| C-Cl | CC(=O)NC=CC=Nc1cc[c]cc1 + [Cl] | 95.7 |
| N-H | CC(=O)[N]C=CC=Nc1ccc(Cl)cc1 + [H] | 93.8 |
| C-N | CC(=O)NC=CC=[N] + Clc1cc[c]cc1 | 93.4 |
| C-C | [CH3] + O=[C]NC=CC=Nc1ccc(Cl)cc1 | 89.0 |
| C-N | C[C]=O + [NH]C=CC=Nc1ccc(Cl)cc1 | 81.5 |

## C#CCC(C)N=[N+]=[N-]

| bond | radicals formed | bond dissociation enthalpy (kcal/mol) |
| --- | --- | --- |
| C-H | [C]#CCC(C)N=[N+]=[N-] + [H] | 133.5 |
| C-C | [C]#C + [CH2]C(C)N=[N+]=[N-] | 126.1 |
| C-H | C#CCC([CH2])N=[N+]=[N-] + [H] | 103.1 |
| C-H | C#CC[C](C)N=[N+]=[N-] + [H] | 91.1 |
| C-H | C#C[CH]C(C)N=[N+]=[N-] + [H] | 90.0 |
| C-C | C#CC[CH]N=[N+]=[N-] + [CH3] | 83.9 |
| C-N | C#CC[CH]C + [N]=[N+]=[N-] | 73.6 |
| C-C | C#C[CH2] + C[CH]N=[N+]=[N-] | 70.1 |

## CC(=O)NCNc1ccccc1

| bond | radicals formed | bond dissociation enthalpy (kcal/mol) |
| --- | --- | --- |
| C-H | CC(=O)NCNc1cc[c]cc1 + [H] | 113.7 |
| C-H | CC(=O)NCNc1c[c]ccc1 + [H] | 112.3 |
| C-H | CC(=O)NCNc1[c]cccc1 + [H] | 111.5 |
| N-H | CC(=O)[N]CNc1ccccc1 + [H] | 107.9 |
| C-N | CC(=O)NC[NH] + [c]1ccccc1 | 102.2 |
| C-H | [CH2]C(=O)NCNc1ccccc1 + [H] | 98.3 |
| C-N | C[C]=O + [NH]CNc1ccccc1 | 98.2 |
| C-H | CC(=O)N[CH]Nc1ccccc1 + [H] | 93.5 |
| C-N | CC([NH])=O + [CH2]Nc1ccccc1 | 90.4 |
| N-H | CC(=O)NC[N]c1ccccc1 + [H] | 89.9 |
| C-C | [CH3] + O=[C]NCNc1ccccc1 | 89.1 |
| C-N | [CH2]NC(C)=O + [NH]c1ccccc1 | 70.3 |